Proton affinities, computed (gas phase, 298.15 K, from a machine-learned potential, ±2 kJ/mol):

**CSc1cc(NC(C)=O)ccn1**

ion formed	atom	proton affinity (kJ/mol)
CSc1cc(NC(C)=O)cc[nH+]1	N	970.4
CSc1cc(NC(C)=[OH+])ccn1	O	865.6
C[SH+]c1cc(NC(C)=O)ccn1	S	854.4

**CSc1cc(S(C)(=O)=O)ccn1**

ion formed	atom	proton affinity (kJ/mol)
CSc1cc(S(C)(=O)=O)cc[nH+]1	N	907.7
CSc1cc(S(C)(=O)=[OH+])ccn1	O	809.7
C[SH+]c1cc(S(C)(=O)=O)ccn1	S	808.4